# Conformers, computed (isolated molecules, atoms numbered as in the SMILES, hydrogens last, machine-learned potential, ±0.4 kJ/mol)

## CC(=O)N[C@@H]1C[C@@H](C(N)=O)[C@H]1C

| conformer | shape | relative energy (kJ/mol) |
| --- | --- | --- |
| 1 | C1-C2-N4-C5 178°; C2-N4-C5-C6 54°; C6-C7-C8-N9 -154°; C7-C8-N9-H21 -179° | 0.0 |
| 2 | C1-C2-N4-C5 177°; C2-N4-C5-C6 -174°; C6-C7-C8-N9 -163°; C7-C8-N9-H21 -170° | 3.7 |
| 3 | C1-C2-N4-C5 8°; C2-N4-C5-C6 -147°; C6-C7-C8-N9 -157°; C7-C8-N9-H21 180° | 7.7 |
| 4 | C1-C2-N4-C5 174°; C2-N4-C5-C6 172°; C6-C7-C8-N9 -170°; C7-C8-N9-H21 -8° | 7.9 |

## CC(=O)N[C@@H]1C[C@H](C(N)=O)[C@H]1C

| conformer | shape | relative energy (kJ/mol) |
| --- | --- | --- |
| 1 | C1-C2-N4-C5 180°; C2-N4-C5-C6 52°; C6-C7-C8-N9 -47°; C7-C8-N9-H21 -5°; hydrogen bond N9-H···O3 2.00 Å | 0.0 |
| 2 | C1-C2-N4-C5 -174°; C2-N4-C5-C6 -173°; C6-C7-C8-N9 158°; C7-C8-N9-H21 -4°; hydrogen bond N4-H···O10 2.13 Å | 5.6 |
| 3 | C1-C2-N4-C5 -178°; C2-N4-C5-C6 -150°; C6-C7-C8-N9 143°; C7-C8-N9-H21 -3° | 6.7 |
| 4 | C1-C2-N4-C5 -179°; C2-N4-C5-C6 -152°; C6-C7-C8-N9 146°; C7-C8-N9-H21 -1° | 6.7 |
| 5 | C1-C2-N4-C5 -175°; C2-N4-C5-C6 -167°; C6-C7-C8-N9 147°; C7-C8-N9-H21 0° | 6.9 |

## O/C=C\CC1CCC1

| conformer | shape | relative energy (kJ/mol) |
| --- | --- | --- |
| 1 | H9-O1-C2-C3 0°; C2-C3-C4-C5 107°; C3-C4-C5-C6 -69° | 0.0 |
| 2 | H9-O1-C2-C3 3°; C2-C3-C4-C5 -94°; C3-C4-C5-C6 55° | 0.5 |
| 3 | H9-O1-C2-C3 0°; C2-C3-C4-C5 108°; C3-C4-C5-C6 172° | 0.7 |
| 4 | H9-O1-C2-C3 0°; C2-C3-C4-C5 108°; C3-C4-C5-C6 -170° | 1.8 |
| 5 | H9-O1-C2-C3 178°; C2-C3-C4-C5 111°; C3-C4-C5-C6 -68° | 2.7 |

## C#C/C=N\C(=O)Cc1ccc([N+](=O)[O-])cc1

| conformer | shape | relative energy (kJ/mol) |
| --- | --- | --- |
| 1 | C3-N4-C5-O6 80°; N4-C5-C7-C8 80°; C5-C7-C8-C9 80°; C10-C11-N12-O13 -1° | 0.0 |
| 2 | C3-N4-C5-O6 80°; N4-C5-C7-C8 83°; C5-C7-C8-C9 -100°; C10-C11-N12-O13 -3° | 0.1 |
| 3 | C3-N4-C5-O6 89°; N4-C5-C7-C8 177°; C5-C7-C8-C9 72°; C10-C11-N12-O13 2° | 4.7 |

## OCC(S)CO

| conformer | shape | relative energy (kJ/mol) |
| --- | --- | --- |
| 1 | H7-O1-C2-C3 64°; O1-C2-C3-S4 -62°; C2-C3-S4-H11 96°; C2-C3-C5-O6 -67°; C3-C5-O6-H14 51°; hydrogen bond O6-H···O1 2.06 Å | 0.0 |
| 2 | H7-O1-C2-C3 53°; O1-C2-C3-S4 -59°; C2-C3-S4-H11 -63°; C2-C3-C5-O6 -176°; C3-C5-O6-H14 -53° | 4.0 |
| 3 | H7-O1-C2-C3 51°; O1-C2-C3-S4 54°; C2-C3-S4-H11 163°; C2-C3-C5-O6 63°; C3-C5-O6-H14 59°; hydrogen bond O1-H···O6 2.07 Å | 4.8 |
| 4 | H7-O1-C2-C3 -56°; O1-C2-C3-S4 59°; C2-C3-S4-H11 73°; C2-C3-C5-O6 -62°; C3-C5-O6-H14 -173° | 7.0 |
| 5 | H7-O1-C2-C3 -173°; O1-C2-C3-S4 71°; C2-C3-S4-H11 -81°; C2-C3-C5-O6 72°; C3-C5-O6-H14 -53°; hydrogen bond O6-H···O1 1.99 Å | 9.1 |

## C=CCCc1cccc(CC#N)c1

| conformer | shape | relative energy (kJ/mol) |
| --- | --- | --- |
| 1 | C1-C2-C3-C4 -118°; C2-C3-C4-C5 -178°; C3-C4-C5-C6 87°; C8-C9-C10-C11 -10° | 0.0 |
| 2 | C1-C2-C3-C4 110°; C2-C3-C4-C5 -68°; C3-C4-C5-C6 -88°; C8-C9-C10-C11 92° | 1.1 |
| 3 | C1-C2-C3-C4 -118°; C2-C3-C4-C5 -179°; C3-C4-C5-C6 89°; C8-C9-C10-C11 -91° | 1.9 |
| 4 | C1-C2-C3-C4 119°; C2-C3-C4-C5 179°; C3-C4-C5-C6 90°; C8-C9-C10-C11 78° | 2.2 |
| 5 | C1-C2-C3-C4 117°; C2-C3-C4-C5 62°; C3-C4-C5-C6 -102°; C8-C9-C10-C11 -75° | 2.3 |